Computed proton affinities (isolated molecules, 298.15 K, ±0.5 kcal/mol):

NC(=O)C=CCC=O

ion formed: atom | proton affinity (kcal/mol)
NC(=[OH+])C=CCC=O: O | 210.8

NC=CC(C=O)C(=O)O

[NH3+]C=CC(C=O)C(=O)O: N | 217.1
NC=CC(C=O)C(O)=[OH+]: O | 204.1

NC=CC(C=O)C1CC1

[NH3+]C=CC(C=O)C1CC1: N | 218.1